Electron affinities of radicals, calculated (isolated molecules, 298.15 K, ±0.5 kcal/mol):

radical,anion,electron affinity (kcal/mol)
[CH2]S(=O)(=O)C=CCS,[CH2-]S(=O)(=O)C=CCS,57.3
CS(=O)(=O)C=CC[S],CS(=O)(=O)C=CC[S-],64.5